One bond to hydrogen stretched or pressed: calculated positions (Å) and forces (kcal/mol/Å, ±0.2); atoms in the order of the SMILES, hydrogens last

molecule                                     bond    relaxed length (Å)  length (Å)  force on H, away from its neighbour (kcal/mol/Å)  energy above the relaxed shape (kcal/mol)
CC#C/C=[N+](/C)[O-]                          C1–H8   1.088               1.198       -61.3                                             3.7
COC(O)(CBr)OC                                C1–H11  1.090               1.308       -90.2                                             12.0
C=C[C@@H](Cl)O/C=C\Br                        C1–H9   1.079               1.295       -98.6                                             12.9
COCC[C@@H](O)[C@H](O)C#N                     C4–H17  1.092               1.005       85.6                                              3.5
C=C[C@@H](C#CC)N/C=C\c1ccc([N+](=O)[O-])cc1  C6–H25  1.087               1.000       87.6                                              3.6
CC(C)(C)[C@@H](Cl)CB(O)O                     C1–H11  1.090               0.959       146.1                                             8.4

## CC#C/C=[N+](/C)[O-]

atom x y z Fx Fy Fz
C1 -1.241 -0.493 -3.090 39.5 1.7 -37.2
C2 -0.655 -0.495 -1.756 0.6 0.2 -2.9
C3 -0.172 -0.472 -0.648 0.5 -0.1 0.5
C4 0.397 -0.474 0.639 -0.8 0.6 -0.8
N5 0.450 0.628 1.359 0.0 -0.2 0.3
C6 1.045 0.590 2.699 0.1 0.2 -0.2
O7 0.019 1.756 0.990 -0.1 0.2 -0.1
H8 -0.386 -0.451 -3.928 -43.8 -2.2 42.8
H9 -1.886 0.375 -3.216 1.8 0.1 -1.5
H10 -1.835 -1.391 -3.252 1.9 0.2 -1.5
H11 0.803 -1.367 1.081 0.4 -0.6 0.4
H12 1.871 1.293 2.708 0.1 0.1 0.0
H13 0.284 0.918 3.399 -0.2 0.0 0.3
H14 1.386 -0.412 2.937 0.0 -0.2 0.0

## COC(O)(CBr)OC

atom x y z Fx Fy Fz
C1 0.735 1.738 -0.214 32.8 -39.2 -54.7
O2 0.282 0.806 0.756 5.0 4.0 -7.2
C3 -0.454 -0.268 0.248 -1.6 -2.6 -1.6
O4 -0.836 -1.016 1.351 0.4 0.4 0.2
C5 -1.656 0.153 -0.595 -0.3 0.1 -0.2
Br6 -2.823 1.338 0.389 0.0 0.2 0.1
O7 0.280 -1.064 -0.612 -0.7 -0.1 0.9
C8 1.421 -1.680 -0.020 -0.2 0.2 1.1
H9 -0.087 2.352 -0.585 1.5 -3.1 -3.7
H10 1.451 2.378 0.291 2.7 -2.5 -2.5
H11 1.320 1.127 -1.212 -40.2 43.0 68.3
H12 -1.084 -0.393 2.040 -0.2 -0.2 0.0
H13 -2.232 -0.729 -0.846 0.3 -0.1 0.3
H14 -1.350 0.673 -1.495 0.3 0.0 -0.3
H15 2.061 -0.937 0.454 -0.1 0.0 -0.3
H16 1.118 -2.420 0.717 0.2 0.1 -0.2
H17 1.952 -2.160 -0.834 0.2 -0.2 -0.5

## C=C[C@@H](Cl)O/C=C\Br

atom x y z Fx Fy Fz
C1 -1.786 1.151 -1.070 -26.2 -67.5 50.6
C2 -0.502 1.485 -1.160 -1.7 -5.2 3.9
C3 0.587 0.764 -0.446 0.6 -1.0 0.2
Cl4 1.496 1.948 0.590 -0.1 0.0 -0.1
O5 0.056 -0.257 0.327 1.1 0.2 0.4
C6 0.958 -1.119 0.865 0.7 0.3 -0.2
C7 0.580 -2.230 1.485 0.3 -0.5 0.2
Br8 -1.219 -2.721 1.663 -0.1 0.1 0.0
H9 -2.174 0.161 -0.330 29.8 75.2 -56.3
H10 -2.533 1.708 -1.613 -2.6 -2.2 1.4
H11 -0.172 2.315 -1.771 -1.1 0.2 -0.1
H12 1.345 0.383 -1.130 -0.3 0.1 0.2
H13 2.003 -0.849 0.789 -0.1 -0.1 0.0
H14 1.295 -2.904 1.924 -0.3 0.4 -0.2

## COCC[C@@H](O)[C@H](O)C#N

atom x y z Fx Fy Fz
C1 -2.576 -0.139 1.987 0.7 0.0 -0.3
O2 -1.513 0.323 1.177 -0.7 -0.2 0.6
C3 -0.302 -0.361 1.454 -1.3 1.3 -0.4
C4 0.781 0.169 0.540 -68.0 40.1 -16.0
C5 0.426 0.008 -0.929 -1.1 1.5 -0.4
O6 -0.599 0.898 -1.335 -0.4 -0.4 -0.1
C7 1.592 0.354 -1.854 -0.1 0.7 0.5
O8 1.193 0.320 -3.201 -0.6 0.1 -0.6
C9 2.692 -0.603 -1.671 0.3 -0.2 0.3
N10 3.543 -1.356 -1.461 -0.1 0.0 0.1
H11 -2.752 -1.205 1.826 -0.2 -0.1 0.0
H12 -2.355 0.029 3.044 0.0 0.0 0.2
H13 -3.463 0.421 1.711 -0.3 0.2 -0.1
H14 -0.028 -0.215 2.503 0.0 0.0 -0.1
H15 -0.446 -1.436 1.288 0.1 -0.3 0.0
H16 0.955 1.226 0.747 -1.1 0.8 -0.3
H17 1.628 -0.334 0.738 72.3 -42.7 16.8
H18 0.131 -1.028 -1.132 -0.1 -0.3 -0.1
H19 -1.277 0.870 -0.648 0.3 0.0 -0.2
H20 1.962 1.349 -1.580 0.0 -0.3 -0.1
H21 0.331 0.752 -3.221 0.4 -0.2 0.2

## C=C[C@@H](C#CC)N/C=C\c1ccc([N+](=O)[O-])cc1

atom x y z Fx Fy Fz
C1 0.943 -1.666 3.830 -0.4 -0.2 0.4
C2 0.328 -0.532 3.507 0.4 0.8 -0.6
C3 0.870 0.506 2.558 -0.6 -0.8 0.2
C4 2.194 0.169 2.019 1.0 -0.1 -0.3
C5 3.262 -0.101 1.527 -1.6 0.7 2.2
C6 4.557 -0.428 0.939 9.5 17.5 80.3
N7 -0.126 0.727 1.506 0.1 0.5 0.1
C8 0.051 1.837 0.701 0.3 -0.3 0.6
C9 -0.398 2.030 -0.554 0.3 1.1 -0.6
C10 -1.155 1.092 -1.375 -0.6 -0.5 -0.5
C11 -2.027 0.133 -0.835 0.0 -0.2 -0.7
C12 -2.722 -0.747 -1.653 0.1 0.3 0.6
C13 -2.552 -0.661 -3.024 0.2 0.2 -1.0
N14 -3.279 -1.590 -3.890 0.7 0.2 -0.3
O15 -3.152 -1.458 -5.100 -0.1 -0.1 0.4
O16 -3.968 -2.446 -3.354 -0.5 -0.2 0.0
C17 -1.723 0.291 -3.602 -0.4 -0.1 0.4
C18 -1.036 1.160 -2.773 0.6 0.4 0.2
H19 0.488 -2.364 4.518 0.2 0.1 -0.2
H20 1.912 -1.912 3.420 0.1 -0.1 -0.1
H21 -0.645 -0.290 3.917 0.0 -0.1 0.1
H22 0.948 1.451 3.103 -0.1 0.1 0.1
H23 4.994 -1.293 1.434 0.4 0.6 1.6
H24 5.247 0.407 1.039 -0.1 -0.1 1.6
H25 4.459 -0.642 -0.033 -8.8 -18.5 -85.2
H26 -0.332 -0.124 1.002 0.0 -0.1 -0.1
H27 0.613 2.633 1.174 -0.2 -0.1 -0.1
H28 -0.130 2.969 -1.019 -0.1 -0.5 0.3
H29 -2.205 0.106 0.230 0.0 0.0 0.5
H30 -3.398 -1.482 -1.245 -0.1 -0.1 0.1
H31 -1.627 0.336 -4.675 0.0 -0.1 -0.1
H32 -0.382 1.905 -3.207 -0.3 -0.2 0.1

## CC(C)(C)[C@@H](Cl)CB(O)O

atom x y z Fx Fy Fz
C1 0.390 -0.813 1.901 -82.1 -110.0 -20.4
C2 0.187 -1.084 0.413 -1.6 -2.1 -0.2
C3 -0.644 -2.353 0.232 -0.3 -0.2 -0.7
C4 1.548 -1.303 -0.255 -0.5 -0.3 0.2
C5 -0.506 0.088 -0.304 -0.1 -0.5 0.8
Cl6 -2.169 0.361 0.373 -0.2 0.1 -0.2
C7 0.207 1.431 -0.274 0.5 0.3 0.3
B8 -0.553 2.510 -1.144 0.1 -0.4 0.1
O9 -0.906 3.752 -0.704 -0.1 0.2 -0.4
O10 -0.843 2.183 -2.433 0.0 0.1 -0.4
H11 0.954 -0.051 2.048 85.7 116.4 21.5
H12 -0.562 -0.642 2.402 -0.6 -2.1 -0.6
H13 0.870 -1.675 2.366 -1.6 -1.8 -0.4
H14 -1.615 -2.265 0.716 0.1 0.1 0.1
H15 -0.121 -3.205 0.665 0.1 0.2 0.0
H16 -0.809 -2.560 -0.827 -0.1 -0.2 -0.1
H17 2.003 -2.210 0.142 0.0 0.1 -0.2
H18 1.442 -1.424 -1.335 0.1 0.1 0.2
H19 2.232 -0.478 -0.065 0.4 0.2 0.0
H20 -0.690 -0.201 -1.338 0.0 -0.1 -0.4
H21 1.206 1.301 -0.699 -0.1 0.1 -0.2
H22 0.338 1.757 0.760 -0.2 -0.1 0.1
H23 -0.716 3.893 0.222 0.1 0.0 0.7
H24 -1.319 2.884 -2.882 0.1 0.0 0.1